# Conformers of C=C[C@@H](CC(=O)O)OC/C=C\SC, computed (isolated molecules, atoms numbered as in the SMILES, hydrogens last, ±0.1 kcal/mol)

{"conformer": "1", "shape": "C1-C2-C3-C4 120°; C2-C3-C4-C5 -173°; C3-C4-C5-O6 35°; C4-C5-O7-H20 -178°; C2-C3-O8-C9 76°", "relative_energy_kcal_per_mol": 0.00}
{"conformer": "2", "shape": "C1-C2-C3-C4 126°; C2-C3-C4-C5 57°; C3-C4-C5-O6 -139°; C4-C5-O7-H20 -4°; C2-C3-O8-C9 72°; hydrogen bond O7-H···O8 1.80 Å", "relative_energy_kcal_per_mol": 0.08}
{"conformer": "3", "shape": "C1-C2-C3-C4 -107°; C2-C3-C4-C5 -66°; C3-C4-C5-O6 -15°; C4-C5-O7-H20 178°; C2-C3-O8-C9 81°", "relative_energy_kcal_per_mol": 0.22}
{"conformer": "4", "shape": "C1-C2-C3-C4 119°; C2-C3-C4-C5 -174°; C3-C4-C5-O6 137°; C4-C5-O7-H20 3°; C2-C3-O8-C9 74°; hydrogen bond O7-H···O8 1.80 Å", "relative_energy_kcal_per_mol": 1.24}
{"conformer": "5", "shape": "C1-C2-C3-C4 120°; C2-C3-C4-C5 56°; C3-C4-C5-O6 -135°; C4-C5-O7-H20 -3°; C2-C3-O8-C9 52°; hydrogen bond O7-H···O8 1.84 Å", "relative_energy_kcal_per_mol": 1.53}